Calculated positions (Å) and forces (eV/Å, ±0.009), a distorted molecule. Atoms in the order of the SMILES, hydrogens last

## C=CC(=C)/C=C/CCO

Energy above the relaxed shape: 4.988 eV

21
positions, forces
C -2.681 -1.795 0.720 -4.156 1.780 2.570
C -2.169 -0.844 -0.023 -1.794 5.580 4.422
C -1.044 -0.937 -0.807 2.197 1.246 -1.546
C -1.180 -1.893 -1.684 6.319 -0.282 -4.582
C 0.112 0.030 -0.853 -1.596 0.144 0.052
C 0.242 1.134 0.027 -6.197 -9.364 -3.324
C 1.338 1.776 -0.064 8.975 10.615 2.276
C 2.461 1.527 1.155 -9.452 2.367 1.609
O 2.951 0.390 0.986 7.141 -3.189 -0.454
H -2.418 -2.779 0.630 0.785 -2.340 -0.106
H -3.601 -1.551 1.453 2.275 -0.653 -1.838
H -2.451 0.310 0.294 0.256 -2.898 -0.994
H -1.796 -2.680 -1.774 -2.798 -1.975 0.183
H -0.285 -2.029 -2.487 -1.910 0.363 1.794
H 0.738 -0.172 -1.807 -0.657 0.785 2.002
H -0.412 1.187 0.845 -0.858 0.299 0.933
H 1.997 1.841 -0.937 -0.793 -0.571 -0.195
H 1.051 2.937 0.218 0.931 -1.997 -0.839
H 1.735 1.577 2.157 2.118 0.559 -1.884
H 3.147 2.219 1.008 2.927 3.559 0.137
H 2.341 -0.243 0.953 -3.713 -4.028 -0.216